Bonds broken and formed (calculated, isolated molecules, 298.15 K, bond dissociation enthalpies in kJ/mol, from a machine-learned potential, ±1.9 kJ/mol)

CSC(CO)CCCl + hydrogen ([H][H]) → chloromethane (CCl) + CSC(C)CO: ΔH -31.5 kJ/mol
  broken: C-C in CSC(CO)CCCl 368.2, H-H in hydrogen ([H][H]) 435.4
  formed: C-H in chloromethane (CCl) 414.8, C-H in CSC(C)CO 420.3